Reaction enthalpies from bond strengths (computed, isolated molecules, 298.15 K, bond dissociation enthalpies in kcal/mol, ±0.5 kcal/mol)

C[Si](C)(C)C1CC=CC(=O)C1 + Cl (hydrogen chloride) -> C[Si](C)(C)C1CC(=O)C=CC1Cl + [H][H] (hydrogen): ΔH 14.1 kcal/mol
  broken: C-H in C[Si](C)(C)C1CC=CC(=O)C1 79.5, Cl-H in Cl (hydrogen chloride) 103.0
  formed: C-Cl in C[Si](C)(C)C1CC(=O)C=CC1Cl 64.3, H-H in [H][H] (hydrogen) 104.1

NCC1CC=CC(=O)C1 + C (methane) -> CCN (ethylamine) + O=C1C=CCCC1: ΔH 5.0 kcal/mol
  broken: C-C in NCC1CC=CC(=O)C1 81.4, C-H in C (methane) 104.7
  formed: C-C in CCN (ethylamine) 82.5, C-H in O=C1C=CCCC1 98.6

O=C1C=CCC(C(=O)O)C1 + N (ammonia) -> NC(=O)O + O=C1C=CCCC1: ΔH -5.0 kcal/mol
  broken: C-C in O=C1C=CCC(C(=O)O)C1 90.4, N-H in N (ammonia) 107.2
  formed: C-N in NC(=O)O 104.0, C-H in O=C1C=CCCC1 98.6